**Torsional energies of C[Si](C)(C)CN=C=O, calculated (gas phase, the rest relaxed at each angle, atoms numbered as in the SMILES, hydrogens last, ±0.1 kcal/mol)**

| Si2-C5-N6-C7 angle (degrees) | relative energy (kcal/mol) |
| --- | --- |
| 0 | 0.2 |
| 30 | 0.1 |
| 60 | 0.0 |
| 90 | 0.2 |
| 120 | 0.6 |
| 150 | 1.0 |
| 180 | 1.1 |
| 210 | 1.0 |
| 240 | 0.6 |
| 270 | 0.2 |
| 300 | 0.0 |
| 330 | 0.1 |